# Bonds broken and formed, calculated (isolated molecules, 298.15 K, bond dissociation enthalpies in kJ/mol, from a machine-learned potential, ±2 kJ/mol)

CC(=O)CCOS(C)(=O)=O + hydrogen sulfide, S → CC(=O)CCS + CS(=O)(=O)O
Broken: C-O in CC(=O)CCOS(C)(=O)=O 374, S-H in hydrogen sulfide, S 380
Formed: C-S in CC(=O)CCS 316, O-H in CS(=O)(=O)O 452
ΔH = 754 - 768 = -14 kJ/mol